Effects of one substituent, calculated (isolated molecules, 298.15 K, ±2 kJ/mol)

Bond dissociation enthalpy:

substituent: molecule | product | bond dissociation enthalpy (kJ/mol)
methyl: CCNS(=O)(=O)c1cccc(Br)c1 | CCNS(=O)(=O)c1[c]ccc(Br)c1 + [H] | 480.9
fluoro: O=S(=O)(NCF)c1cccc(Br)c1 | O=S(=O)(NCF)c1[c]ccc(Br)c1 + [H] | 482.6
H: CNS(=O)(=O)c1cccc(Br)c1 | CNS(=O)(=O)c1[c]ccc(Br)c1 + [H] | 481.1
cyclopropyl: O=S(=O)(NCC1CC1)c1cccc(Br)c1 | O=S(=O)(NCC1CC1)c1[c]ccc(Br)c1 + [H] | 481.0
cyano: N#CCNS(=O)(=O)c1cccc(Br)c1 | N#CCNS(=O)(=O)c1[c]ccc(Br)c1 + [H] | 480.5
amino: NCNS(=O)(=O)c1cccc(Br)c1 | NCNS(=O)(=O)c1[c]ccc(Br)c1 + [H] | 481.0
bromo: O=S(=O)(NCBr)c1cccc(Br)c1 | O=S(=O)(NCBr)c1[c]ccc(Br)c1 + [H] | 480.8
hydroxymethyl: O=S(=O)(NCCO)c1cccc(Br)c1 | O=S(=O)(NCCO)c1[c]ccc(Br)c1 + [H] | 481.0

Loss of hydrogen bromide:

substituent: molecule | product | reaction enthalpy (kJ/mol)
hydroxy: CP(C)C(Br)CO | CP(C)C=CO + Br | 45.2
H: CC(Br)P(C)C | C=CP(C)C + Br | 81.2
dihydroxyboryl: CP(C)C(Br)CB(O)O | CP(C)C=CB(O)O + Br | 67.2
difluoromethyl: CP(C)C(Br)CC(F)F | CP(C)C=CC(F)F + Br | 84.9
methyl: CCC(Br)P(C)C | CC=CP(C)C + Br | 68.4
4-pyridyl: CP(C)C(Br)Cc1ccncc1 | CP(C)C=Cc1ccncc1 + Br | 61.3
fluoro: CP(C)C(Br)CF | CP(C)C=CF + Br | 60.5
isopropenyl: C=C(C)CC(Br)P(C)C | C=C(C)C=CP(C)C + Br | 53.6